Calculated electron affinities of radicals (isolated molecules, 298.15 K, ±0.02 eV)

radical: anion; electron affinity (eV)
[NH]Cc1cc(N)ccn1: [NH-]Cc1cc(N)ccn1; 0.948
[NH]Cc1cc(S)ccn1: [NH-]Cc1cc(S)ccn1; 1.187
[NH]Cc1cc([N+](=O)[O-])ccn1: [NH-]Cc1cc([N+](=O)[O-])ccn1; 1.670
[NH]c1ccnc(CN)c1: [NH-]c1ccnc(CN)c1; 2.384
NCc1cc([S])ccn1: NCc1cc([S-])ccn1; 2.945